**Proton affinities, computed (gas phase, 298.15 K, machine-learned potential, ±0.5 kcal/mol)**

CC(=O)CNS(=O)(=O)c1cccc(Br)c1

| ion formed | atom | proton affinity (kcal/mol) |
| --- | --- | --- |
| CC(=[OH+])CNS(=O)(=O)c1cccc(Br)c1 | O | 204.5 |
| CC(=O)CNS(=O)(=[OH+])c1cccc(Br)c1 | O | 204.1 |

CC(=O)NC(Br)CCF

| ion formed | atom | proton affinity (kcal/mol) |
| --- | --- | --- |
| CC(=[OH+])NC(Br)CCF | O | 209.3 |

C=CCC(C)CCO

| ion formed | atom | proton affinity (kcal/mol) |
| --- | --- | --- |
| C=CCC(C)CC[OH2+] | O | 198.9 |